# Bond dissociation enthalpies of C1=CCC(Oc2ccccc2)CC1, computed (isolated molecules, 298.15 K, ±2 kJ/mol)

bond: radicals formed | bond dissociation enthalpy (kJ/mol)
- C-H: [c]1ccc(OC2CC=CCC2)cc1 + hydrogen atom, [H] | 476
- C-H: [c]1cccc(OC2CC=CCC2)c1 + hydrogen atom, [H] | 470
- C-H: [c]1ccccc1OC1CC=CCC1 + hydrogen atom, [H] | 468
- C-H: [C]1=CCC(Oc2ccccc2)CC1 + hydrogen atom, [H] | 461
- C-H: [C]1=CCCC(Oc2ccccc2)C1 + hydrogen atom, [H] | 459
- C-O: [O]C1CC=CCC1 + phenyl radical, [c]1ccccc1 | 427
- C-H: [CH]1CC=CCC1Oc1ccccc1 + hydrogen atom, [H] | 417
- C-H: C1=CC[C](Oc2ccccc2)CC1 + hydrogen atom, [H] | 401
- C-H: [CH]1C=CCCC1Oc1ccccc1 + hydrogen atom, [H] | 356
- C-H: [CH]1C=CCC(Oc2ccccc2)C1 + hydrogen atom, [H] | 352
- C-O: [CH]1CC=CCC1 + phenoxy radical, [O]c1ccccc1 | 286